Bond dissociation enthalpies (computed, isolated molecules, 298.15 K, from a machine-learned potential, ±2 kJ/mol):

C=CC=C(C=O)CC#N

bond: radicals formed | bond dissociation enthalpy (kJ/mol)
C-C: vinyl radical, [CH]=C + [CH]=C(C=O)CC#N | 490.4
C-H: [CH]=CC=C(C=O)CC#N + hydrogen atom, [H] | 469.1
C-C: [CH2]C(C=O)=CC=C + [C]#N | 429.6
C-H: C=C[C]=C(C=O)CC#N + hydrogen atom, [H] | 427.3
C-H: C=[C]C=C(C=O)CC#N + hydrogen atom, [H] | 409.7
C-C: C=CC=[C]CC#N + formyl radical, [CH]=O | 408.7
C-C: C=CC=[C]C=O + [CH2]C#N | 402.0
C-H: C=CC=C([C]=O)CC#N + hydrogen atom, [H] | 379.3
C-H: C=CC=C([CH]C#N)C=O + hydrogen atom, [H] | 340.6

C=CC=C(C=O)CC=C

C-C: vinyl radical, [CH]=C + [CH]=C(C=O)CC=C | 492.4
C-H: [CH]=CC=C(C=O)CC=C + hydrogen atom, [H] | 468.4
C-H: [CH]=CCC(C=O)=CC=C + hydrogen atom, [H] | 464.6
C-H: C=[C]CC(C=O)=CC=C + hydrogen atom, [H] | 451.1
C-H: C=C[C]=C(C=O)CC=C + hydrogen atom, [H] | 428.9
C-C: C=CC=[C]CC=C + formyl radical, [CH]=O | 406.3
C-H: C=[C]C=C(C=O)CC=C + hydrogen atom, [H] | 405.9
C-H: C=CC=C([C]=O)CC=C + hydrogen atom, [H] | 381.0
C-C: C=CC=[C]C=O + allyl radical, [CH2]C=C | 375.2
C-C: [CH2]C(C=O)=CC=C + vinyl radical, [CH]=C | 351.7
C-H: C=C[CH]C(C=O)=CC=C + hydrogen atom, [H] | 329.0